Relaxed molecules: calculated positions (Å); atoms in the order of the SMILES, hydrogens last

O=C(C[C@@H]1CO1)OCOc1ccccc1

Bonds of each atom but hydrogen, with their lengths:
O1: C2 1.199
C2: O1 1.199, C3 1.506, O7 1.358
C3: C2 1.506, C4 1.497, H16 1.089, H17 1.092
C4: C3 1.497, C5 1.461, O6 1.428, H18 1.083
C5: C4 1.461, O6 1.431, H19 1.084, H20 1.081
O6: C4 1.428, C5 1.431
O7: C2 1.358, C8 1.425
C8: O7 1.425, O9 1.389, H21 1.088, H22 1.084
O9: C8 1.389, C10 1.373
C10: O9 1.373, C11 1.391, C15 1.392
C11: C10 1.391, C12 1.394, H23 1.078
C12: C11 1.394, C13 1.387, H24 1.081
C13: C12 1.387, C14 1.393, H25 1.080
C14: C13 1.393, C15 1.384, H26 1.081
C15: C10 1.392, C14 1.384, H27 1.081

atom,x (Å),y (Å),z (Å)
O1,0.674,0.587,2.505
C2,1.116,0.437,1.401
C3,2.017,1.405,0.680
C4,2.721,2.323,1.630
C5,4.026,2.884,1.289
O6,3.914,1.799,2.215
O7,0.844,-0.633,0.611
C8,-0.109,-1.552,1.138
O9,-1.412,-1.122,0.925
C10,-1.918,-1.213,-0.348
C11,-1.156,-1.498,-1.476
C12,-1.787,-1.571,-2.717
C13,-3.151,-1.350,-2.839
C14,-3.897,-1.053,-1.701
C15,-3.287,-0.985,-0.460
H16,2.736,0.852,0.078
H17,1.385,1.975,-0.005
H18,2.090,2.860,2.328
H19,4.479,2.626,0.339
H20,4.334,3.825,1.723
H21,0.090,-2.492,0.627
H22,0.015,-1.632,2.212
H23,-0.089,-1.638,-1.408
H24,-1.195,-1.793,-3.594
H25,-3.628,-1.403,-3.807
H26,-4.961,-0.877,-1.780
H27,-3.850,-0.763,0.436

O=C(CC1CC1)/N=C/F

Bonds of each atom but hydrogen, with their lengths:
O1: C2 1.207
C2: O1 1.207, C3 1.504, N7 1.422
C3: C2 1.504, C4 1.509, H10 1.089, H11 1.092
C4: C3 1.509, C5 1.504, C6 1.498, H12 1.080
C5: C4 1.504, C6 1.505, H13 1.078, H14 1.080
C6: C4 1.498, C5 1.505, H15 1.079, H16 1.080
N7: C2 1.422, C8 1.248
C8: N7 1.248, F9 1.324, H17 1.086
F9: C8 1.324

N7=C8 E: C2 and F9 on opposite sides

atom,x (Å),y (Å),z (Å)
O1,2.009,-0.098,1.665
C2,1.321,0.502,0.876
C3,1.128,0.107,-0.562
C4,-0.334,-0.047,-0.903
C5,-1.054,-1.278,-0.426
C6,-0.747,-1.098,-1.888
N7,0.638,1.699,1.228
C8,-0.116,1.625,2.220
F9,-0.759,2.700,2.648
H10,1.662,-0.829,-0.717
H11,1.584,0.875,-1.190
H12,-0.903,0.871,-0.910
H13,-2.080,-1.180,-0.109
H14,-0.475,-2.010,0.117
H15,-1.567,-0.875,-2.553
H16,0.031,-1.714,-2.315
H17,-0.337,0.748,2.821